## Calculated enthalpies of isomers (isolated molecules, 298.15 K)

### C10H14F3N3 (±3 kJ/mol)

isomer: enthalpy above the lowest of these (kJ/mol)
CC(C)(C)c1nnccc1[C@@H](F)NC(F)F: 0
C#C[C@@H]1NC[C@@]2(C(F)(F)F)NCCC[C@@]12N: 57

### C6H12N2O2 (±0.8 kJ/mol)

CN(C)[C@@H]1C[N@@]1CC(=O)O: 0
CN(C)[C@@H]1C[N@]1CC(=O)O: 2

### C12H17F4NOS3 (±1.3 kJ/mol)

C[C@@]1(CO[C@H]2[C@@H](C(F)(F)F)[C@@H]3S[C@H](N)C[C@]23F)CSCS1: 0
C[C@@]1(CO[C@@H]2[C@H](C(F)(F)F)[C@H]3S[C@H](N)C[C@@]23F)CSCS1: 2
C[C@@]1(CO[C@@H]2[C@@H](C(F)(F)F)[C@H]3S[C@H](N)C[C@@]23F)CSCS1: 3

### C19H16ClNO2 (±1.4 kJ/mol)

C=CC[C@@H](/C=C/c1ccc2ccccc2c1)Oc1ncoc1Cl: 0
C=CC[C@@H](/C=C\c1ccc2ccccc2c1)Oc1ncoc1Cl: 10

### C7H15N3O (±0.9 kJ/mol)

C1C[C@@H]2CNCO[C@H]2NCN1: 0
C1C[C@@H]2CNCO[C@@H]2NCN1: 4

### C11H9F3O2 (±1.1 kJ/mol)

O=C(O)C/C=C/c1cccc(C(F)(F)F)c1: 0
O=C(O)C/C=C\c1cccc(C(F)(F)F)c1: 6